Electron affinities of radicals, computed (gas phase, 298.15 K, ±0.5 kcal/mol)

radical	anion	electron affinity (kcal/mol)
CC(=O)OCCC[CH]C(N)=O	CC(=O)OCCC[CH-]C(N)=O	38.5
O=C(O)[C]1CCCc2ccncc21	O=C(O)[C-]1CCCc2ccncc21	48.1
[CH2]C(=O)OCCCCC(N)=O	[CH2-]C(=O)OCCCCC(N)=O	56.0
CC(=O)OCCCCC([NH])=O	CC(=O)OCCCCC([NH-])=O	69.0
[O]C(=O)C1CCCc2ccncc21	O=C([O-])C1CCCc2ccncc21	85.7